**Conformers, computed (isolated molecules, atoms numbered as in the SMILES, hydrogens last, ±0.1 kcal/mol)**

**CCOc1cc(S)c2ccccc2c1**

conformer: shape, relative energy (kcal/mol)
- 1: C1-C2-O3-C4 -180°; C2-O3-C4-C5 -180°; C5-C6-S7-H21 0°, 0.00
- 2: C1-C2-O3-C4 180°; C2-O3-C4-C5 179°; C5-C6-S7-H21 -133°, 0.40
- 3: C1-C2-O3-C4 -80°; C2-O3-C4-C5 179°; C5-C6-S7-H21 -133°, 1.64
- 4: C1-C2-O3-C4 -179°; C2-O3-C4-C5 -2°; C5-C6-S7-H21 -129°, 1.97

**CC(=O)O[C@H]1C=C(c2ccc(Cl)cc2)C1**

- 1: C1-C2-O4-C5 -178°; C2-O4-C5-C6 75°; C6-C7-C8-C9 178°, 0.00
- 2: C1-C2-O4-C5 -180°; C2-O4-C5-C6 -174°; C6-C7-C8-C9 -2°, 0.06

**COc1cccc(Cn2ncc(B(O)O)n2)c1**

- 1: C1-O2-C3-C4 179°; C6-C7-C8-N9 -127°; C7-C8-N9-N10 -95°; C11-C12-B13-O14 179°; C12-B13-O14-H27 0°, 0.00
- 2: C1-O2-C3-C4 179°; C6-C7-C8-N9 -110°; C7-C8-N9-N10 87°; C11-C12-B13-O14 179°; C12-B13-O14-H27 -1°, 0.31
- 3: C1-O2-C3-C4 0°; C6-C7-C8-N9 -86°; C7-C8-N9-N10 87°; C11-C12-B13-O14 180°; C12-B13-O14-H27 0°, 0.61
- 4: C1-O2-C3-C4 180°; C6-C7-C8-N9 114°; C7-C8-N9-N10 86°; C11-C12-B13-O14 -179°; C12-B13-O14-H27 0°, 2.87
- 5: C1-O2-C3-C4 0°; C6-C7-C8-N9 -76°; C7-C8-N9-N10 -83°; C11-C12-B13-O14 -179°; C12-B13-O14-H27 0°, 3.35

**N[C@](O)(CCCO)c1ccccc1**

- 1: H14-N1-C2-O3 -62°; N1-C2-O3-H16 -165°; N1-C2-C4-C5 -173°; C2-C4-C5-C6 -81°; C4-C5-C6-O7 75°; hydrogen bond O3-H···O7 1.79 Å, 0.00
- 2: H14-N1-C2-O3 -72°; N1-C2-O3-H16 72°; N1-C2-C4-C5 -79°; C2-C4-C5-C6 55°; C4-C5-C6-O7 48°; hydrogen bond O7-H···N1 2.10 Å, 0.78
- 3: H14-N1-C2-O3 84°; N1-C2-O3-H16 35°; N1-C2-C4-C5 -178°; C2-C4-C5-C6 -76°; C4-C5-C6-O7 79°; hydrogen bond O7-H···O3 1.85 Å, 1.07
- 4: H14-N1-C2-O3 76°; N1-C2-O3-H16 -68°; N1-C2-C4-C5 -63°; C2-C4-C5-C6 67°; C4-C5-C6-O7 50°, 1.99

**CC(=O)CSCCCO**

- 1: C1-C2-C4-S5 -86°; C2-C4-S5-C6 -71°; C4-S5-C6-C7 -71°; S5-C6-C7-C8 118°; C6-C7-C8-O9 -69°; hydrogen bond O9-H···O3 1.90 Å, 0.00
- 2: C1-C2-C4-S5 -78°; C2-C4-S5-C6 -52°; C4-S5-C6-C7 -61°; S5-C6-C7-C8 165°; C6-C7-C8-O9 -59°; hydrogen bond O9-H···O3 2.20 Å, 0.80
- 3: C1-C2-C4-S5 -84°; C2-C4-S5-C6 -63°; C4-S5-C6-C7 -60°; S5-C6-C7-C8 -57°; C6-C7-C8-O9 78°, 0.93
- 4: C1-C2-C4-S5 -170°; C2-C4-S5-C6 -72°; C4-S5-C6-C7 153°; S5-C6-C7-C8 -63°; C6-C7-C8-O9 -54°; hydrogen bond O9-H···O3 1.99 Å, 1.22
- 5: C1-C2-C4-S5 80°; C2-C4-S5-C6 67°; C4-S5-C6-C7 -91°; S5-C6-C7-C8 159°; C6-C7-C8-O9 -57°; hydrogen bond O9-H···O3 2.15 Å, 1.32

**COC[C@H](CC(C)C)OC(C)=O**

- 1: C1-O2-C3-C4 75°; O2-C3-C4-C5 178°; C3-C4-C5-C6 -177°; C4-C5-C6-C7 178°; C3-C4-O9-C10 -102°, 0.00
- 2: C1-O2-C3-C4 -177°; O2-C3-C4-C5 -63°; C3-C4-C5-C6 -178°; C4-C5-C6-C7 -180°; C3-C4-O9-C10 -88°, 0.51
- 3: C1-O2-C3-C4 178°; O2-C3-C4-C5 49°; C3-C4-C5-C6 57°; C4-C5-C6-C7 59°; C3-C4-O9-C10 -81°, 0.78
- 4: C1-O2-C3-C4 -80°; O2-C3-C4-C5 -67°; C3-C4-C5-C6 178°; C4-C5-C6-C7 178°; C3-C4-O9-C10 -87°, 1.03
- 5: C1-O2-C3-C4 -178°; O2-C3-C4-C5 -66°; C3-C4-C5-C6 157°; C4-C5-C6-C7 58°; C3-C4-O9-C10 -88°, 1.35